Computed conformers (isolated molecules, atoms numbered as in the SMILES, hydrogens last, ±0.4 kJ/mol)

C[C@H](O[C@H]1C[C@@H]2CC[C@H]2N1)[N+](=O)[O-]

conformer,shape,energy above the lowest (kJ/mol)
1,C1-C2-O3-C4 172°; C2-O3-C4-C5 -171°; C1-C2-N11-O12 97°,0.0
2,C1-C2-O3-C4 161°; C2-O3-C4-C5 -74°; C1-C2-N11-O12 -86°,8.2
3,C1-C2-O3-C4 166°; C2-O3-C4-C5 158°; C1-C2-N11-O12 107°,20.2
4,C1-C2-O3-C4 -66°; C2-O3-C4-C5 158°; C1-C2-N11-O12 -139°,23.0

C[C@H](O[C@H]1C[C@H]2c3n[nH]nc3C[C@H]21)/C(F)=C\S[C@H]1C[C@H]2CCN[C@H]21

conformer,shape,energy above the lowest (kJ/mol)
1,C1-C2-O3-C4 72°; C2-O3-C4-C5 59°; C1-C2-C14-F15 11°; C14-C16-S17-C18 148°; C16-S17-C18-C19 66°,0.0
2,C1-C2-O3-C4 175°; C2-O3-C4-C5 91°; C1-C2-C14-F15 56°; C14-C16-S17-C18 -116°; C16-S17-C18-C19 -167°,0.2
3,C1-C2-O3-C4 -57°; C2-O3-C4-C5 157°; C1-C2-C14-F15 58°; C14-C16-S17-C18 -108°; C16-S17-C18-C19 72°,6.0
4,C1-C2-O3-C4 174°; C2-O3-C4-C5 94°; C1-C2-C14-F15 55°; C14-C16-S17-C18 -116°; C16-S17-C18-C19 -167°,8.1

C[C@H](O[C@H]1CC[C@H]([C@](O)(/C=N\O)c2ncccn2)C1)B(O)O

conformer,shape,energy above the lowest (kJ/mol)
1,C1-C2-O3-C4 67°; C2-O3-C4-C5 143°; C6-C7-C8-O9 -53°; C7-C8-O9-H33 -152°; C7-C8-C10-N11 158°; hydrogen bond O9-H···O12 1.93 Å; hydrogen bond O12-H···N14 1.79 Å; hydrogen bond O22-H···O3 2.07 Å,0.0
2,C1-C2-O3-C4 157°; C2-O3-C4-C5 74°; C6-C7-C8-O9 -48°; C7-C8-O9-H33 -45°; C7-C8-C10-N11 -68°,19.6

C[C@H](O[C@H]1CC[C@H]([C@@](O)(/C=N/O)c2ncccn2)C1)B(O)O

conformer,shape,energy above the lowest (kJ/mol)
1,C1-C2-O3-C4 67°; C2-O3-C4-C5 65°; C6-C7-C8-O9 -60°; C7-C8-O9-H33 -136°; C7-C8-C10-N11 -123°; hydrogen bond O9-H···N14 1.99 Å; hydrogen bond O22-H···O3 2.07 Å,0.0
2,C1-C2-O3-C4 77°; C2-O3-C4-C5 75°; C6-C7-C8-O9 -60°; C7-C8-O9-H33 -141°; C7-C8-C10-N11 -125°; hydrogen bond O9-H···N18 2.01 Å; hydrogen bond O22-H···O3 2.07 Å,10.9
3,C1-C2-O3-C4 158°; C2-O3-C4-C5 168°; C6-C7-C8-O9 -56°; C7-C8-O9-H33 -147°; C7-C8-C10-N11 119°; hydrogen bond O9-H···N14 2.01 Å; hydrogen bond O22-H···O3 2.21 Å,11.7
4,C1-C2-O3-C4 77°; C2-O3-C4-C5 77°; C6-C7-C8-O9 50°; C7-C8-O9-H33 126°; C7-C8-C10-N11 -120°; hydrogen bond O9-H···N11 2.00 Å; hydrogen bond O22-H···O3 2.09 Å,12.0
5,C1-C2-O3-C4 177°; C2-O3-C4-C5 -178°; C6-C7-C8-O9 -66°; C7-C8-O9-H33 137°; C7-C8-C10-N11 -126°; hydrogen bond O9-H···N11 2.05 Å; hydrogen bond O21-H···O9 2.22 Å,39.0